Distorted molecules, calculated positions (Å) and forces (kcal/mol/Å, ±0.2). Atoms in the order of the SMILES, hydrogens last

## FC(F)(F)c1ccc([C@H]2CC[C@@H](Br)CC2)cc1

Energy above the relaxed shape: 257.2 kcal/mol

31
positions, forces
F 2.701 -1.575 4.459 14.0 36.8 15.6
C 3.451 -0.877 3.475 -197.3 -148.3 -61.4
F 3.983 0.128 3.793 79.3 180.4 87.8
F 4.318 -1.731 3.183 86.2 -75.7 -38.8
C 2.426 -0.693 2.362 52.9 -10.4 -141.1
C 1.109 -0.268 2.466 243.4 -87.1 353.0
C 0.386 0.075 1.610 -361.9 98.6 -249.1
C 0.632 -0.172 0.323 -9.3 36.1 -148.5
C -0.106 0.141 -1.017 -223.5 45.1 223.2
C -1.609 -0.787 -0.967 121.1 -73.7 17.1
C -2.557 -0.570 -2.067 127.1 -179.3 -23.8
C -2.910 0.649 -2.196 -79.2 318.8 -35.2
Br -4.168 1.314 -0.389 19.1 -12.2 -33.1
C -1.722 1.814 -2.201 67.2 -121.5 -8.9
C -0.670 1.579 -0.989 -49.3 -2.5 -6.2
C 1.852 -0.479 -0.073 197.5 -78.7 -47.4
C 2.945 -0.864 0.770 -307.8 157.0 163.5
H 0.786 -0.175 3.513 0.7 -0.5 -5.3
H -0.810 0.315 1.709 69.9 -4.5 14.4
H 0.277 -0.102 -1.833 92.8 -49.3 -151.1
H -1.027 -1.943 -1.106 -52.5 68.2 19.0
H -2.141 -0.648 -0.011 15.7 -7.3 -4.0
H -3.239 -1.345 -2.157 -38.6 -28.0 -1.8
H -1.923 -0.619 -3.033 -13.5 -11.4 17.0
H -3.592 0.936 -3.063 11.1 -11.4 33.6
H -2.053 2.766 -2.209 -37.2 65.7 3.9
H -1.097 1.689 -3.196 -31.3 -1.4 36.3
H 0.196 2.234 -1.018 -7.4 16.5 -0.9
H -1.353 1.763 -0.063 39.1 -7.7 -28.5
H 2.303 -0.607 -1.149 -46.5 10.3 34.6
H 3.705 -1.347 0.763 218.4 -122.6 -33.9

Bond to hydrogen, length, relaxed length, force on H away from its neighbour:
C6–H18 1.100 1.080 -5.3
C7–H19 1.224 1.082 -68.0
C9–H20 0.934 1.097 183.0
C10–H21 1.302 1.092 -86.1
C10–H22 1.103 1.093 -12.0
C11–H23 1.036 1.089 46.5
C11–H24 1.157 1.095 -21.1
C12–H25 1.140 1.086 -35.1
C14–H26 1.008 1.089 74.2
C14–H27 1.182 1.096 -47.0
C15–H28 1.086 1.091 4.1
C15–H29 1.165 1.091 -46.8
C16–H30 1.174 1.082 -50.7
C17–H31 0.901 1.081 250.3

## CC(=O)OC/C(CCl)=N/O

Energy above the relaxed shape: 7.0 kcal/mol

18
positions, forces
C 2.026 -1.691 1.469 -49.8 -1.5 -29.0
C 1.349 -0.360 1.127 61.1 -2.8 -17.7
O 1.966 0.631 0.736 -30.3 -28.7 16.7
O 0.038 -0.479 1.233 -13.6 16.6 1.8
C -0.696 0.711 0.917 -1.4 17.5 -13.2
C -1.134 0.721 -0.534 -8.8 -10.1 17.9
C -0.148 0.716 -1.640 56.9 -14.2 61.5
Cl 0.372 -0.966 -2.046 -4.4 4.2 0.5
N -2.404 0.693 -0.695 -0.5 -1.4 -9.7
O -2.718 0.638 -2.059 -1.8 2.3 1.3
H 1.675 -2.465 0.722 9.8 20.9 18.9
H 3.065 -1.594 1.449 35.2 5.0 -3.8
H 1.703 -2.001 2.438 -5.5 -6.7 14.1
H -0.107 1.614 1.134 2.6 -10.5 -1.7
H -1.563 0.731 1.549 -8.7 -5.0 3.4
H -0.503 1.141 -2.500 -18.9 23.5 -46.1
H 0.783 1.207 -1.235 -21.8 -9.1 -17.6
H -3.678 0.643 -2.070 0.0 0.0 2.8

Bond to hydrogen, length, relaxed length, force on H away from its neighbour:
C1–H11 1.131 1.088 -29.8
C1–H12 1.044 1.084 35.6
C1–H13 1.067 1.087 16.4
C5–H14 1.100 1.089 -7.6
C5–H15 1.073 1.085 8.9
C7–H16 1.023 1.084 55.1
C7–H17 1.128 1.084 -28.3
O10–H18 0.960 0.959 0.0

## C=CO[C@@H](/C=C/CC)c1ccc(C)cc1

Energy above the relaxed shape: 51.8 kcal/mol

33
positions, forces
C 1.184 -0.768 3.623 57.8 28.7 -0.3
C 1.903 0.169 2.971 3.9 -13.7 -2.8
O 1.544 0.948 1.906 76.8 -10.4 26.9
C 0.313 0.830 1.431 -101.3 -1.3 -24.5
C 0.046 2.072 0.639 -63.3 -50.3 -103.8
C -0.605 2.154 -0.600 66.1 -36.0 45.8
C -0.740 3.383 -1.431 -21.6 -2.7 18.9
C 0.052 3.382 -2.724 -53.0 4.6 -26.1
C -0.055 -0.445 0.619 76.6 88.6 59.3
C -1.193 -1.022 0.746 -148.8 -95.8 -9.5
C -1.435 -2.261 -0.009 -16.2 45.0 11.4
C -0.442 -2.740 -0.851 -3.5 -34.1 29.3
C -0.653 -4.036 -1.558 -128.7 49.8 -48.9
C 0.827 -2.120 -0.852 -47.1 -46.2 -27.9
C 0.909 -1.016 -0.106 140.5 41.2 -39.7
H 0.230 -0.986 3.306 -45.0 -15.5 -6.1
H 1.689 -1.299 4.432 -9.5 3.6 -7.3
H 2.949 0.352 3.152 1.0 0.8 9.5
H -0.379 0.864 2.297 -2.9 -4.0 -5.8
H 0.158 2.946 1.107 22.4 75.0 45.3
H -0.752 1.193 -1.109 -6.4 8.8 1.3
H -0.518 4.252 -0.820 5.5 4.6 0.5
H -1.808 3.441 -1.619 -5.7 7.0 -11.6
H 1.073 3.387 -2.526 42.1 -2.6 5.4
H -0.218 2.505 -3.360 7.1 14.2 11.5
H -0.207 4.304 -3.300 6.4 -17.0 8.2
H -2.054 -0.648 1.357 24.0 -4.0 -10.8
H -2.474 -2.682 -0.001 29.4 3.4 2.3
H 0.110 -4.635 -1.791 75.2 -48.3 -6.0
H -1.084 -3.753 -2.589 19.2 -4.3 20.8
H -1.559 -4.639 -1.264 27.2 12.5 14.4
H 1.554 -2.575 -1.522 7.6 12.6 11.4
H 1.925 -0.481 -0.170 -36.0 -14.5 9.0

Bond to hydrogen, length, relaxed length, force on H away from its neighbour:
C1–H16 1.029 1.078 46.9
C1–H17 1.092 1.079 -11.6
C2–H18 1.077 1.081 2.7
C4–H19 1.109 1.098 -2.8
C5–H20 0.998 1.085 89.5
C6–H21 1.097 1.086 -7.5
C7–H22 1.085 1.091 5.1
C7–H23 1.086 1.093 8.0
C8–H24 1.040 1.089 42.3
C8–H25 1.116 1.090 -19.4
C8–H26 1.118 1.089 -19.7
C10–H27 1.120 1.083 -25.7
C11–H28 1.121 1.083 -28.5
C13–H29 0.998 1.089 87.9
C13–H30 1.153 1.090 -26.8
C13–H31 1.127 1.089 -24.8
C14–H32 1.088 1.083 -7.2
C15–H33 1.150 1.080 -39.1

## C#CC[C@@H]1COC(=O)[C@H]1[N+](=O)[O-]

Energy above the relaxed shape: 8.1 kcal/mol

19
positions, forces
C 1.560 -1.444 2.217 -34.7 36.9 -10.7
C 0.821 -0.512 1.956 38.0 -30.2 7.5
C 0.090 0.649 1.544 -46.8 -6.7 -19.6
C -0.602 0.486 0.153 25.8 -13.2 17.1
C -1.534 -0.712 0.048 -23.8 -12.5 38.6
O -1.581 -1.072 -1.332 -33.8 -15.7 19.7
C -0.546 -0.603 -1.955 51.1 28.4 -22.2
O -0.306 -0.716 -3.115 -4.6 -6.3 -9.6
C 0.363 0.153 -0.959 -17.1 -5.2 -2.8
N 1.014 1.315 -1.589 -95.2 40.7 7.8
O 0.246 2.294 -1.777 23.0 -23.3 1.7
O 2.154 1.276 -1.852 68.4 -6.4 -15.8
H 2.101 -2.289 2.487 13.7 -18.3 6.0
H 0.665 1.541 1.540 17.5 15.7 -0.2
H -0.732 0.823 2.227 -3.0 2.5 10.6
H -1.125 1.387 -0.079 -7.0 12.8 -5.5
H -2.572 -0.494 0.405 20.3 -2.6 -12.5
H -1.171 -1.580 0.658 -2.6 14.5 -15.2
H 1.151 -0.495 -0.637 10.8 -11.1 5.2

Bond to hydrogen, length, relaxed length, force on H away from its neighbour:
C1–H13 1.039 1.062 23.6
C3–H14 1.061 1.091 22.7
C3–H15 1.083 1.091 9.4
C4–H16 1.067 1.090 15.4
C5–H17 1.119 1.085 -23.3
C5–H18 1.121 1.091 -20.3
C9–H19 1.070 1.089 16.2

## CC/C=C\[C@@H](O)[C@H]1CO1

Energy above the relaxed shape: 219.9 kcal/mol

21
positions, forces
C -1.535 0.672 2.099 543.2 118.7 -66.7
C -1.097 1.205 0.798 -164.8 63.0 -166.5
C 0.098 1.691 0.203 126.5 59.8 123.5
C 1.069 1.061 -0.445 23.8 -26.4 -36.0
C 0.916 -0.129 -1.305 -118.4 -43.5 25.8
O 1.601 -0.021 -2.421 56.8 15.2 -80.9
C 1.155 -1.419 -0.565 -10.6 -36.6 -22.9
C -0.077 -2.055 -0.121 156.7 -120.2 54.8
O 0.579 -2.829 -1.343 -12.5 95.0 64.3
H -0.916 -0.383 2.110 -18.0 51.4 15.5
H -0.925 1.464 2.785 -47.5 -52.5 -13.4
H -2.283 0.368 2.274 -428.0 -128.5 88.0
H -1.564 0.564 -0.431 17.5 26.2 85.4
H -1.959 2.391 0.536 45.6 -69.0 19.8
H 0.891 2.586 0.980 -68.2 -44.2 -47.1
H 2.105 1.344 -0.572 -2.3 25.9 10.1
H -0.263 -0.147 -1.537 48.0 -6.6 6.2
H 1.422 -0.746 -3.040 -0.2 6.5 15.4
H 2.181 -1.698 -0.126 -44.0 14.7 -13.1
H -1.048 -1.809 -0.080 -72.0 33.3 -18.2
H 0.252 -2.649 0.854 -31.5 17.7 -44.0

Bond to hydrogen, length, relaxed length, force on H away from its neighbour:
C1–H10 1.223 1.090 -53.3
C1–H11 1.212 1.091 -65.8
C1–H12 0.826 1.089 453.4
C2–H13 1.463 1.090 -88.8
C2–H14 1.489 1.092 -84.8
C3–H15 1.426 1.084 -91.3
C4–H16 1.081 1.083 3.4
C5–H17 1.202 1.094 -48.2
O6–H18 0.970 0.961 -14.6
C7–H19 1.150 1.085 -47.8
C8–H20 1.003 1.083 77.2
C8–H21 1.188 1.082 -53.7

## COC/C=C/N(C)C[S@@](C)=O

Energy above the relaxed shape: 29.4 kcal/mol

26
positions, forces
C 3.445 0.453 1.414 -42.7 -14.9 38.3
O 3.387 -0.890 1.002 -27.7 4.7 -36.0
C 2.357 -1.023 -0.086 56.5 14.5 16.5
C 1.013 -0.913 0.412 -52.7 42.4 -16.2
C 0.216 0.152 -0.006 93.1 -35.8 -1.2
N -0.993 0.416 0.388 -121.2 14.7 69.3
C -1.644 -0.434 1.429 -52.3 -43.9 -53.4
C -1.877 1.408 -0.203 -1.5 -25.0 22.0
S -3.011 0.684 -1.442 -24.4 -15.1 2.4
C -1.748 -0.152 -2.519 33.0 19.7 108.5
O -3.862 -0.352 -0.705 33.8 24.4 -23.3
H 4.206 0.434 2.168 10.4 12.6 7.8
H 2.449 0.771 1.913 33.1 -7.5 -17.5
H 3.658 1.129 0.614 6.9 11.1 -14.1
H 2.602 -0.278 -0.867 -5.3 -2.3 7.9
H 2.599 -1.972 -0.488 1.6 -24.4 -8.2
H 0.633 -1.666 1.083 -1.4 -1.2 0.7
H 0.659 0.924 -0.640 -0.5 -7.9 -2.6
H -2.675 -0.090 1.756 32.0 2.6 -19.7
H -1.075 -0.551 2.304 28.2 -0.8 20.6
H -1.872 -1.508 0.964 15.0 48.3 23.5
H -1.267 2.124 -0.665 17.1 26.3 -24.9
H -2.548 1.970 0.512 17.9 -23.6 -10.3
H -2.297 -0.627 -3.192 -53.5 -44.4 -72.0
H -1.103 0.595 -2.944 7.9 4.9 -1.4
H -1.242 -0.916 -1.868 -3.2 20.4 -16.5

Bond to hydrogen, length, relaxed length, force on H away from its neighbour:
C1–H12 1.071 1.085 12.7
C1–H13 1.159 1.092 -38.1
C1–H14 1.069 1.097 18.9
C3–H15 1.107 1.098 -8.3
C3–H16 1.059 1.089 25.4
C4–H17 1.078 1.081 1.8
C5–H18 1.093 1.086 -4.3
C7–H19 1.135 1.085 -34.0
C7–H20 1.050 1.091 32.5
C7–H21 1.192 1.091 -55.5
C8–H22 1.048 1.091 38.9
C8–H23 1.130 1.091 -28.9
C10–H24 0.990 1.087 99.9
C10–H25 1.075 1.090 8.7
C10–H26 1.124 1.088 -24.9